**Calculated reaction thermochemistry (isolated molecules, 298.15 K, ±0.7 kcal/mol)**

reaction: type | heat of reaction (kcal/mol)
CCC(F)(F)F + Cc1ccncc1 ⇌ FC(F)(F)CCc1ccncc1 + methane (C): reverse of the exchange of groups with methane | -1.5